# Geometry, computed (gas phase, Å, at the energy minimum)

## CN(C)C[Si](C)(C)[C@]1(C(=O)CO)C[C@@H]2SCO[C@H]3CCCC[C@@H]3[C@H]21, C18H33NO3SSi

57
CN(C)C[Si](C)(C)[C@]1(C(=O)CO)C[C@@H]2SCO[C@H]3CCCC[C@@H]3[C@H]21
H -1.7511 1.1738 -1.3023
C -1.4945 -0.2082 3.5449
C -1.5458 3.4983 -2.5830
H 1.5978 3.0807 -2.8769
H -0.6349 -0.2596 4.2190
H -1.4554 -4.6290 0.2820
C 0.1977 -1.0300 0.1621
H -1.8059 4.1629 -3.4052
C -1.0003 -0.0083 2.1183
H 1.7308 -2.5678 0.1288
C -2.3510 1.6843 -3.8844
H 0.9859 -0.9693 -2.3717
O 4.7549 0.5695 0.9898
H 2.6260 -1.2780 -1.7863
H -0.6051 -2.8109 3.8442
Si 0.6917 1.6375 -1.1029
N -1.2307 2.1817 -3.1038
H 4.0245 -1.0256 -0.0918
H 2.2498 1.4560 -3.0262
H 3.9670 0.5358 -0.9064
C 3.8493 0.0459 0.0641
H -1.8628 0.1326 1.4551
H -2.5606 2.3706 -4.7036
S -0.0021 -3.4873 -1.2481
H 4.2225 0.7804 1.7703
C -0.9150 1.2498 -2.0247
H -3.2019 -1.4109 3.0399
C -0.3993 -4.3549 0.3408
H -0.5709 2.8281 0.6739
O 2.2496 0.6134 1.6902
H 0.2108 -5.2513 0.3996
O -0.1096 -3.6151 1.4826
H -0.7192 -0.8672 -0.4134
C -1.4749 -2.6870 3.1940
C 2.4204 0.2174 0.5477
H -0.6853 3.9207 -2.0667
H -2.6377 -1.6525 4.6834
H 1.1456 2.7482 1.0690
H -1.8104 -2.5065 1.0727
C -0.9664 -2.5028 1.7751
H 0.7186 -1.2904 2.2318
H 2.8913 2.5541 -1.7948
C 0.9710 -2.1583 -0.5374
H -0.3867 0.8896 2.0494
C 0.4341 2.8951 0.2563
H -2.0504 -3.6124 3.2460
H -2.0933 0.6484 3.8573
H -3.2634 1.5775 -3.2764
H 0.5685 3.9066 -0.1293
H -0.8154 0.2552 -2.4688
H -2.1024 0.7107 -4.3028
H -2.3906 3.4741 -1.8753
C -0.1807 -1.1972 1.6166
C -2.3024 -1.4944 3.6579
C 1.5947 -1.1211 -1.4802
C 1.9835 2.2335 -2.3088
C 1.2899 -0.0365 -0.3914

Rotational constants (GHz): 0.236, 0.154, 0.142

## COC/C=C\Cc1ccccc1, C11H14O

26
COC/C=C\Cc1ccccc1
H -1.0278 1.2254 -1.7741
H -2.1503 1.0511 3.5926
O -3.1337 0.3413 1.9813
C -1.3119 0.4353 -1.0869
H 3.0846 0.9229 1.3542
H 4.7615 0.3413 -0.3737
H -0.5736 -1.2669 -2.1270
H 0.6991 0.4147 0.9829
C -2.9439 -0.2855 0.7246
H -1.3057 -0.2640 2.7454
C -0.4526 -0.7943 -1.1497
C 3.3062 -0.4993 -1.7090
H 1.6451 -1.2712 -2.8288
H -2.3283 -1.1821 0.8470
C 2.7737 0.4420 0.4372
C -2.3621 0.6513 -0.2900
H -2.8781 1.6024 -0.3650
H 4.0313 -0.7543 -2.4692
C 1.9597 -0.7903 -1.9113
C 1.4312 0.1521 0.2297
C 3.7168 0.1155 -0.5331
C -1.9109 0.6400 2.6163
H -3.9383 -0.6009 0.4094
H -0.7712 -1.5264 -0.4077
H -1.3297 1.3726 2.0497
C 1.0089 -0.4725 -0.9450

Rotational constants (GHz): 2.020, 0.449, 0.386

## O=C(O)CC(=O)CC(=O)CF, C6H7FO4

18
O=C(O)CC(=O)CC(=O)CF
H -1.6558 -0.9382 -3.1264
H 1.3223 0.5250 -2.5008
O -0.3892 1.6937 0.8999
H -1.4544 0.6775 3.0292
H 1.7438 -0.2077 1.6634
O -0.8461 -0.4128 -3.0854
C -0.5096 -0.3266 -1.7892
O 2.8046 0.2035 -0.5477
C -0.2070 0.5658 1.2982
H -2.0937 -0.3158 1.6906
F -0.6963 -1.1842 2.8540
O -1.1505 -0.8567 -0.9157
C 0.7174 0.5197 -1.5998
H 0.6728 -1.3148 0.8214
C -1.2029 -0.0469 2.2577
C 0.9783 -0.2709 0.8888
H 0.3621 1.5372 -1.4161
C 1.6041 0.1522 -0.4218

Rotational constants (GHz): 1.453, 0.796, 0.632

## FC(F)NC(=S)NC(F)(F)F, C3H3F5N2S

14
FC(F)NC(=S)NC(F)(F)F
H -0.4954 -1.1156 -0.2274
C 1.1751 -1.1896 -1.4417
H 0.0666 1.7260 1.6949
F 1.8975 -2.1987 -0.9081
H 1.8488 -0.4605 -1.8770
F -2.0522 1.2675 -0.1464
C -1.6158 0.7867 1.0201
F 0.3811 -1.7421 -2.3817
N 0.3338 -0.5960 -0.4690
N -0.2236 0.9022 1.1926
S 2.1918 1.1975 0.1987
F -2.2172 1.4528 1.9928
F -2.0150 -0.4918 1.0695
C 0.7244 0.4616 0.2827

Rotational constants (GHz): 1.348, 0.600, 0.473